Enthalpies of isomers (calculated, isolated molecules, 298.15 K)

C5H11N3O2 (±1.9 kJ/mol)

isomer: enthalpy above the lowest of these (kJ/mol)
NC(=O)N1CCO[C@@H](N)C1: 0
NN1CCN(C(=O)O)CC1: 74
NC(=O)[C@@H]1CN(N)CCO1: 120
NC(=O)N1CCN(O)CC1: 134
NC1CCN([N+](=O)[O-])CC1: 342
NC[C@@H]1CCN([N+](=O)[O-])C1: 362
NN1CCC([N+](=O)[O-])CC1: 378
CN1CCN([N+](=O)[O-])CC1: 387

C13H19NO (±3 kJ/mol)

CC(C)CC(=O)N(C)Cc1ccccc1: 0
CC(C)c1ncccc1OC1CCCC1: 52

C7H11NO3 (±2 kJ/mol)

CC(=O)CC/N=C/OC(C)=O: 0
CC(=O)C/C=N/COC(C)=O: 14
CC(=O)[C@@H]1CN(C=O)CCO1: 16
CN(/C=C/CC(=O)O)CC=O: 58

C15H19NO (±1.1 kJ/mol)

C=C(CO/C=C\C1CCC1)c1ccc(N)cc1: 0
C=C(CO/C=C/C1CCC1)c1ccc(N)cc1: 5